# Calculated enthalpies of isomers (gas phase, 298.15 K)

## C11H10F2N2 (±3 kJ/mol)

isomer,enthalpy above the lowest of these (kJ/mol)
C/N=C(\Cc1ccc(C#N)cc1)C(F)F,0.0
Nc1cnc2c(c1)CC[C@H]2C#CC(F)F,94.5

## C8H9NO (±0.8 kJ/mol)

isomer,enthalpy above the lowest of these (kJ/mol)
CO/C=C/c1ccncc1,0.0
CO/C=C\c1ccncc1,3.4

## C12H24FN3 (±1.1 kJ/mol)

isomer,enthalpy above the lowest of these (kJ/mol)
CN(C)CN[C@H]1CCC[C@H]2CN[C@H](F)C[C@H]21,0.0
CN(C)CN[C@H]1CCC[C@H]2CN[C@H](F)C[C@@H]21,7.5
CN(C)CN[C@H]1CCC[C@H]2CN[C@@H](F)C[C@@H]21,14.8
CN(C)CN[C@H]1CCC[C@H]2CN[C@@H](F)C[C@H]21,16.8

## C10H14N2O3 (±3 kJ/mol)

isomer,enthalpy above the lowest of these (kJ/mol)
Nc1ccc([C@](N)(O)CCC(=O)O)cc1,0.0
COc1ccc(C[C@](N)(O)C(N)=O)cc1,46.5
COc1ccc(NCO)c(C(N)=O)c1C,89.2
N[C@H](CO)C(=O)NCOc1ccccc1,91.7
CC(C)(C)c1ccnc(NO)c1C(=O)O,188.5

## C14H14O (±1 kJ/mol)

isomer,enthalpy above the lowest of these (kJ/mol)
C=C(C#CC)/C=C/c1ccc(OC)cc1,0.0
C=C(C#CC)/C=C\c1ccc(OC)cc1,19.9

## C8H15NS (±0.8 kJ/mol)

isomer,enthalpy above the lowest of these (kJ/mol)
C1CC[C@H]2NCS[C@H]2CC1,0.0
C1CC[C@H]2NCS[C@@H]2CC1,6.3

## C7H7BrO2S (±2 kJ/mol)

isomer,enthalpy above the lowest of these (kJ/mol)
O=C(O)[C@H](Br)Cc1cccs1,0.0
O=C(CBr)OCc1cccs1,50.5
CS(=O)(=O)c1ccccc1Br,85.6
O=S(=O)(CBr)c1ccccc1,88.7

## C16H22FN3O (±1.3 kJ/mol)

isomer,enthalpy above the lowest of these (kJ/mol)
O=C(N[C@H]1CCCCC[C@@H]1F)c1cc2c(nn1)CCCC2,0.0
O=C(N[C@H]1CCCCC[C@H]1F)c1cc2c(nn1)CCCC2,1.3